Vibrations, computed (gas phase, harmonic)

O=C1NC(=O)[C@H](C(F)F)[C@@H]1[SiH3], C5H7F2NO2Si

Frequencies (harmonic, cm-1): 36, 83, 131, 138, 151, 167, 210, 278, 324, 396, 477, 519, 544, 602, 624, 639, 644, 684, 720, 777, 861, 909, 920, 937, 961, 970, 978, 1068, 1125, 1170, 1183, 1206, 1237, 1272, 1342, 1358, 1380, 1402, 1417, 1799, 1841, 2276, 2287, 2300, 3037, 3106, 3125, 3625
Zero-point energy: 3.300 eV
Entropy at 298.15 K (vibrations below 60 cm^-1 counted as 60): 429.2 J/(mol K)
Rotational constants (GHz): 1.122, 1.054, 0.637

NC(=O)C[SiH2]Br, C2H6BrNOSi

Frequencies (harmonic, cm-1): 26, 95, 99, 149, 191, 362, 434, 444, 528, 592, 630, 702, 774, 842, 864, 874, 952, 1092, 1148, 1194, 1385, 1441, 1629, 1736, 2301, 2316, 3052, 3103, 3610, 3753
Zero-point energy: 2.252 eV
Entropy at 298.15 K (vibrations below 60 cm^-1 counted as 60): 386.5 J/(mol K)
Rotational constants (GHz): 6.922, 0.658, 0.608

COC/C=N/CC(=O)O, C5H9NO3

Frequencies (harmonic, cm-1): 34, 62, 73, 113, 158, 180, 231, 317, 334, 391, 508, 565, 590, 662, 742, 861, 904, 980, 1008, 1059, 1089, 1141, 1180, 1190, 1230, 1237, 1249, 1261, 1327, 1372, 1412, 1428, 1463, 1482, 1502, 1505, 1520, 1743, 1853, 2971, 3002, 3043, 3043, 3058, 3062, 3097, 3152, 3635
Zero-point energy: 3.969 eV
Entropy at 298.15 K (vibrations below 60 cm^-1 counted as 60): 418.5 J/(mol K)
Rotational constants (GHz): 5.701, 0.532, 0.515